Reaction enthalpies from bond strengths (calculated, isolated molecules, 298.15 K, bond dissociation enthalpies in kJ/mol, ±1.9 kJ/mol)

CC(O)(O)CF + hydrogen chloride, Cl → CC(O)(O)Cl + fluoromethane, CF: ΔH 30.0 kJ/mol
  broken: C-C in CC(O)(O)CF 376.3, Cl-H in hydrogen chloride, Cl 431.1
  formed: C-Cl in CC(O)(O)Cl 354.7, C-H in fluoromethane, CF 422.7

CC(O)(O)CO + bromine, BrBr → CC(O)(O)Br + OCBr: ΔH -12.3 kJ/mol
  broken: C-C in CC(O)(O)CO 370.8, Br-Br in bromine, BrBr 192.5
  formed: C-Br in CC(O)(O)Br 288.1, C-Br in OCBr 287.5